# Bonds broken and formed (calculated, isolated molecules, 298.15 K, bond dissociation enthalpies in kcal/mol, ±0.6 kcal/mol)

CC(C)(C)c1cccc(CCC=O)c1 + hydrogen bromide (Br) -> bromomethane (CBr) + CC(C)c1cccc(CCC=O)c1
Broken: C-C in CC(C)(C)c1cccc(CCC=O)c1 76.2, Br-H in hydrogen bromide (Br) 87.2
Formed: C-Br in bromomethane (CBr) 70.2, C-H in CC(C)c1cccc(CCC=O)c1 87.0
ΔH = 163.4 - 157.2 = 6.2 kcal/mol

CC(C)(C)c1cccc(CCCl)c1 + chlorine (ClCl) -> ClCCCl + CC(C)(C)c1cccc(Cl)c1
Broken: C-C in CC(C)(C)c1cccc(CCCl)c1 102.6, Cl-Cl in chlorine (ClCl) 57.8
Formed: C-Cl in ClCCCl 83.6, C-Cl in CC(C)(C)c1cccc(Cl)c1 97.0
ΔH = 160.4 - 180.6 = -20.2 kcal/mol